Enthalpies of isomers, computed (isolated molecules, 298.15 K):

**C13H8N2O2S (±0.8 kcal/mol)**

isomer	ΔH relative to the lowest isomer listed (kcal/mol)
O=C(Oc1cccs1)c1cccc2cncnc12	3.3
O=C(Oc1ccccc1)c1nccc2nscc12	0.0

**C11H22O (±0.2 kcal/mol)**

isomer	ΔH relative to the lowest isomer listed (kcal/mol)
CC[C@H]1CCC[C@@H](C(C)(C)C)O1	0.0
CC[C@H]1CCC[C@H](C(C)(C)C)O1	2.8

**C5H12N2S (±0.18 kcal/mol)**

isomer	ΔH relative to the lowest isomer listed (kcal/mol)
CSC/N=C\CCN	3.1
CSC/N=C/CCN	0.0

**C14H18O2 (±0.7 kcal/mol)**

isomer	ΔH relative to the lowest isomer listed (kcal/mol)
C=C(C)[C@H](Cc1ccc(C)cc1)OC(C)=O	0.0
C=CC[C@H](Cc1ccc(C)cc1)OC(C)=O	1.6
O=C(CCc1ccccc1)[C@H](O)C1CCC1	18.3
CC(C)(C)C(=O)/C=C/[C@H](O)c1ccccc1	13.9
CC(C)C(=O)/C=C/[C@H](O)Cc1ccccc1	12.9
COc1ccc(C(=C=O)CC(C)(C)C)cc1	26.0
CC(=O)O[C@H](CC1CCC1)c1ccccc1	9.5
C=C(C)C[C@H](Cc1ccccc1)OC(C)=O	0.7

**C13H12O3 (±0.7 kcal/mol)**

isomer	ΔH relative to the lowest isomer listed (kcal/mol)
O=C(COc1ccccc1)Cc1ccco1	28.0
C#CCC(=O)OC(=O)CCc1ccccc1	28.6
O=C(O)[C@H](Cc1ccccc1)c1ccco1	0.0
C#CC(=O)CCC(=O)c1ccc(OC)cc1	53.4
O=C[C@H](COc1ccccc1)c1ccco1	32.2
CC#CC(=O)CCC(=O)Oc1ccccc1	34.2
O=C(Cc1ccco1)OCc1ccccc1	10.2
C#CCC(=O)OC(=O)Cc1ccc(C)cc1	28.2

**C10H9F3O2S (±0.3 kcal/mol)**

isomer	ΔH relative to the lowest isomer listed (kcal/mol)
C=C[C@H](S/C=C/OC(F)(F)F)c1ccco1	0.3
C=C[C@H](S/C=C\OC(F)(F)F)c1ccco1	0.0